Geometry and vibrations (calculated, isolated molecules, Å, at the energy minimum):

Oc1ccc(CCl)cc1, C7H7ClO

16
Oc1ccc(CCl)cc1 C7H7ClO
C -0.6605 0.4703 -0.5101
H -1.5500 1.3063 -2.2743
H 2.5859 -0.5046 -0.8493
C 0.6114 0.3350 -1.0655
C 1.6003 -0.3932 -0.4219
H -0.1584 -1.3467 2.3183
H -2.7084 0.8856 -0.9997
H 2.0088 -2.0562 2.2266
C 1.3209 -0.9964 0.7999
C -0.9235 -0.1409 0.7124
H 0.8314 0.8074 -2.0141
O 2.3246 -1.7013 1.3929
C -1.7130 1.2677 -1.2019
H -1.9034 -0.0418 1.1607
Cl -1.7238 2.9814 -0.6427
C 0.0576 -0.8726 1.3689

Vibrational wavenumbers, cm⁻¹: 32, 84, 199, 296, 344, 368, 417, 421, 482, 539, 650, 693, 753, 778, 822, 851, 860, 920, 952, 974, 1034, 1118, 1171, 1191, 1200, 1247, 1295, 1300, 1344, 1365, 1477, 1496, 1560, 1647, 1667, 3098, 3161, 3168, 3180, 3187, 3210, 3843
Zero-point energy: 325 kJ/mol
Entropy at 298.15 K (vibrations below 60 cm^-1 counted as 60): 376.9 J/(mol K)
Rotational constants (GHz): 3.973, 0.677, 0.632

[N-]=[N+]=NC(=O)c1ccc(S)cc1, C7H5N3OS

17
[N-]=[N+]=NC(=O)c1ccc(S)cc1 C7H5N3OS
C 1.0569 1.3321 0.8194
N -3.9745 0.1151 -0.7481
C 0.5181 -1.1083 -0.3998
N -2.8364 0.4452 -0.3531
C -0.5113 -0.1882 -0.1993
C 1.8083 -0.8153 0.0074
H 4.2993 -0.2784 0.7923
O -2.1416 -1.5876 -1.2230
H 2.5995 -1.5350 -0.1506
H -1.0285 1.7483 0.5690
C -1.8670 -0.5564 -0.6559
C 2.0856 0.4092 0.6200
H 1.2690 2.2816 1.2912
C -0.2344 1.0337 0.4132
N -5.0290 -0.1009 -1.0680
H 0.2891 -2.0510 -0.8755
S 3.6969 0.8560 1.1608

Vibrational wavenumbers, cm⁻¹: 49, 71, 102, 118, 157, 197, 267, 270, 301, 409, 459, 480, 502, 553, 582, 640, 690, 746, 757, 847, 852, 878, 940, 983, 995, 1014, 1041, 1128, 1133, 1199, 1228, 1289, 1319, 1338, 1438, 1531, 1610, 1644, 1745, 2213, 2718, 3188, 3189, 3212, 3218
Zero-point energy: 295 kJ/mol
Entropy at 298.15 K (vibrations below 60 cm^-1 counted as 60): 434.0 J/(mol K)
Rotational constants (GHz): 3.385, 0.340, 0.309

[N-]=[N+]=Nc1ccc(C=O)cc1, C7H5N3O

16
[N-]=[N+]=Nc1ccc(C=O)cc1 C7H5N3O
C -0.6123 -0.8845 0.8342
H -1.4916 -1.4126 -1.0639
H 2.2220 2.6938 -0.7020
O 1.4589 2.2597 -2.5131
N -2.0474 -2.6080 1.0304
N -1.2850 -1.8403 1.6320
C 1.5468 2.0756 -1.3202
C 0.7927 1.0467 -0.5797
H 1.6640 1.5700 1.3094
C -0.8008 -0.7608 -0.5457
C 0.2734 -0.0472 1.5080
C -0.0979 0.2037 -1.2458
N -2.7685 -3.3659 0.5994
H 0.4003 -0.1658 2.5737
C 0.9718 0.9148 0.7959
H -0.2264 0.3207 -2.3126

Vibrational wavenumbers, cm⁻¹: 61, 101, 118, 188, 212, 325, 348, 418, 422, 505, 550, 571, 639, 681, 722, 808, 842, 845, 862, 969, 994, 1023, 1032, 1126, 1152, 1186, 1238, 1328, 1336, 1341, 1416, 1455, 1546, 1624, 1650, 1753, 2182, 2931, 3178, 3185, 3207, 3214
Zero-point energy: 295 kJ/mol
Entropy at 298.15 K (vibrations below 60 cm^-1 counted as 60): 395.9 J/(mol K)
Rotational constants (GHz): 3.601, 0.571, 0.493